Relaxed molecules: computed positions (Å); atoms in the order of the SMILES, hydrogens last

17
C5H10OSi
C -0.786 -1.073 2.080
C -0.469 -0.808 0.804
C -0.101 0.551 0.400
C 0.266 0.927 -0.838
Si 0.698 2.679 -1.251
C -0.499 -1.902 -0.227
O 0.779 -2.177 -0.784
H -0.779 -0.296 2.833
H -1.069 -2.069 2.393
H -0.145 1.292 1.193
H 0.332 0.160 -1.603
H -0.164 3.194 -2.335
H 2.100 2.786 -1.704
H 0.511 3.509 -0.044
H -0.931 -2.803 0.217
H -1.126 -1.610 -1.069
H 1.381 -2.358 -0.060

Bonds of each atom but hydrogen, with their lengths:
C1: C2 1.341, H8 1.082, H9 1.082
C2: C1 1.341, C3 1.465, C6 1.504
C3: C2 1.465, C4 1.345, H10 1.086
C4: C3 1.345, Si5 1.851, H11 1.085
Si5: C4 1.851, H12 1.478, H13 1.477, H14 1.477
C6: C2 1.504, O7 1.421, H15 1.093, H16 1.090
O7: C6 1.421, H17 0.959

Double bonds: C1=C2, C3=C4

SMILES: C=C(/C=C/[SiH3])CO

---

22
C9H11FO
C -0.575 -3.228 -1.253
C -0.340 -1.788 -0.893
C 0.949 -1.262 -0.839
C 1.164 0.066 -0.482
C 0.096 0.905 -0.167
C 0.337 2.323 0.270
C 0.381 2.453 1.785
O 1.262 1.591 2.392
F -0.903 2.225 2.271
C -1.197 0.379 -0.220
C -1.408 -0.945 -0.581
H -1.532 -3.354 -1.757
H 0.209 -3.602 -1.908
H -0.587 -3.853 -0.360
H 1.792 -1.892 -1.086
H 2.173 0.458 -0.459
H -0.448 2.982 -0.100
H 1.290 2.682 -0.119
H 0.655 3.458 2.099
H 1.138 0.717 2.004
H -2.038 1.013 0.025
H -2.419 -1.330 -0.624

Bonds of each atom but hydrogen, with their lengths:
C1: C2 1.503, H12 1.089, H13 1.088, H14 1.090
C2: C1 1.503, C3 1.393, C11 1.396
C3: C2 1.393, C4 1.392, H15 1.081
C4: C3 1.392, C5 1.394, H16 1.083
C5: C4 1.394, C6 1.503, C10 1.397
C6: C5 1.503, C7 1.521, H17 1.090, H18 1.090
C7: C6 1.521, O8 1.374, F9 1.392, H19 1.088
O8: C7 1.374, H20 0.964
F9: C7 1.392
C10: C5 1.397, C11 1.388, H21 1.081
C11: C2 1.396, C10 1.388, H22 1.083

Aromatic bonds: C2:C3, C2:C11, C3:C4, C4:C5, C5:C10, C10:C11

SMILES: Cc1ccc(C[C@H](O)F)cc1

---

27
C9H13NO4
C -1.934 -2.201 2.036
C -1.007 -2.052 1.101
C -1.120 -2.505 -0.318
O -0.979 -1.406 -1.212
C 0.274 -1.243 -1.747
C 0.781 -0.019 -1.899
N 0.119 1.116 -1.444
C 0.734 2.338 -1.373
C -0.114 3.426 -0.768
O 1.863 2.521 -1.788
O 0.230 -1.479 1.384
C 0.286 -0.120 1.505
C 1.705 0.332 1.632
O -0.682 0.589 1.475
H -1.771 -1.859 3.046
H -2.876 -2.665 1.788
H -0.358 -3.258 -0.537
H -2.105 -2.936 -0.482
H 0.788 -2.132 -2.086
H 1.730 0.153 -2.378
H -0.754 0.981 -0.961
H -0.724 3.046 0.051
H 0.536 4.218 -0.412
H -0.773 3.834 -1.533
H 2.270 -0.345 2.265
H 1.729 1.344 2.023
H 2.152 0.321 0.638

Bonds of each atom but hydrogen, with their lengths:
C1: C2 1.325, H15 1.079, H16 1.079
C2: C1 1.325, C3 1.494, O11 1.392
C3: C2 1.494, O4 1.424, H17 1.093, H18 1.088
O4: C3 1.424, C5 1.372
C5: O4 1.372, C6 1.334, H19 1.081
C6: C5 1.334, N7 1.391, H20 1.077
N7: C6 1.391, C8 1.370, H21 1.007
C8: N7 1.370, C9 1.506, O10 1.217
C9: C8 1.506, H22 1.090, H23 1.085, H24 1.089
O10: C8 1.217
O11: C2 1.392, C12 1.366
C12: O11 1.366, C13 1.495, O14 1.200
C13: C12 1.495, H25 1.085, H26 1.085, H27 1.090
O14: C12 1.200

Double bonds: C1=C2, C5=C6, C8=O10, C12=O14

SMILES: C=C(CO/C=C\NC(C)=O)OC(C)=O

---

26
C8H15NOS
C -0.314 -1.474 1.558
C 0.810 -0.844 1.221
C 0.935 0.645 1.120
N 1.424 1.092 -0.166
C 0.630 0.945 -1.297
C -0.691 0.724 -1.343
C -1.441 0.609 -2.634
C -1.938 -0.816 -2.851
O -0.869 -1.743 -2.896
S 2.130 1.303 2.326
C 1.445 0.627 3.847
H -0.365 -2.552 1.613
H -1.216 -0.922 1.786
H 1.713 -1.402 0.997
H -0.032 1.117 1.305
H 2.399 0.882 -0.318
H 1.177 1.084 -2.222
H -1.254 0.567 -0.431
H -2.302 1.284 -2.647
H -0.794 0.888 -3.468
H -2.456 -0.900 -3.805
H -2.646 -1.083 -2.058
H -0.306 -1.548 -2.141
H 1.462 -0.459 3.844
H 0.428 0.981 4.001
H 2.073 0.995 4.654

Bonds of each atom but hydrogen, with their lengths:
C1: C2 1.332, H12 1.081, H13 1.082
C2: C1 1.332, C3 1.498, H14 1.085
C3: C2 1.498, N4 1.447, S10 1.821, H15 1.092
N4: C3 1.447, C5 1.390, H16 1.009
C5: N4 1.390, C6 1.340, H17 1.084
C6: C5 1.340, C7 1.497, H18 1.083
C7: C6 1.497, C8 1.525, H19 1.094, H20 1.092
C8: C7 1.525, O9 1.416, H21 1.089, H22 1.096
O9: C8 1.416, H23 0.962
S10: C3 1.821, C11 1.800
C11: S10 1.800, H24 1.086, H25 1.088, H26 1.087

Double bonds: C1=C2, C5=C6

SMILES: C=C[C@H](N/C=C/CCO)SC